## Calculated isomers (isolated molecules, 298.15 K)

### C11H20N2O (±3 kJ/mol)

isomer: enthalpy above the lowest of these (kJ/mol)
- CC(=O)N[C@H]1CCC[C@H]2CNCC[C@@H]21: 0.0
- CN[C@]12NCCC[C@H]1CC[C@@H]2C(C)=O: 93.6
- O/N=C/C[C@H]1CC[C@@H]2CCCN[C@H]2C1: 196.8
- C#CCNC(=O)[C@H](CN)CC(C)(C)C: 197.4

### C7H8O3 (±0.8 kJ/mol)

- C#CCC(=O)[C@H](O)[C@@H]1CO1: 0.0
- C#CCC(=O)[C@H](O)[C@H]1CO1: 2.2

### C8H18FN3 (±0.9 kJ/mol)

- CN(C)[C@H]1C[C@](F)(N(C)C)CN1: 0.0
- CN(C)[C@H]1C[C@@](F)(N(C)C)CN1: 2.0

### C7H13NO (±1.7 kJ/mol)

- C[C@H]1C[C@H](N)CCC1=O: 0.0
- C[C@H]1CC[C@H](CN)C1=O: 14.4
- CC(C)COCCC#N: 78.1
- CC(=O)C[C@H]1C[C@@H]1CN: 107.9
- C=C[C@H]1CCN(CO)C1: 128.8
- N/C=C\[C@H](O)C1CCC1: 151.2
- C=C(C)CN(C)/C=C\O: 170.9
- C=C(/C=C/CO)N(C)C: 184.7
- C=CO[C@H](C=C)N(C)C: 215.3
- C=CC[C@H]1C[N@]1CCO: 217.3
- CC/C(=N\O)C1CCC1: 235.8
- CN(C)C#CCCCO: 259.6